## Electron affinities of radicals (computed, gas phase, 298.15 K, from a machine-learned potential, ±0.5 kcal/mol)

radical: anion, electron affinity (kcal/mol)
COC(=O)[C]1C=CC=C1: COC(=O)[c-]1cccc1, 57.8
[CH2]S(=O)(=O)C1C=CC=C1: [CH2-]S(=O)(=O)C1C=CC=C1, 55.2
CS(=O)(=O)[C]1C=CC=C1: CS(=O)(=O)[c-]1cccc1, 67.2
N#C[CH]C1C=CC=C1: N#C[CH-]C1C=CC=C1, 36.2